**Conformers, computed (isolated molecules, atoms numbered as in the SMILES, hydrogens last, machine-learned potential, ±0.1 kcal/mol)**

CS(=O)(=O)[C@@H]1[C@H]2CCS[C@H]21

conformer: shape, ΔE (kcal/mol)
- 1: C1-S2-C5-C6 150°, 0.00
- 2: C1-S2-C5-C6 -80°, 0.79
- 3: C1-S2-C5-C6 150°, 1.95
- 4: C1-S2-C5-C6 -81°, 2.71
- 5: C1-S2-C5-C6 29°, 4.93

CS(=O)(=O)[C@@H]1[C@@H]2CNC[C@@]2(O)CC[C@@]1(NO)NC1CCCCC1

- 1: C1-S2-C5-C6 -38°; C9-C10-O11-H34 176°; C13-C14-N15-O16 178°; C14-N15-O16-H40 82°; C13-C14-N17-C18 -62°; hydrogen bond O11-H···O3 1.96 Å; hydrogen bond O16-H···O4 1.87 Å, 0.00
- 2: C1-S2-C5-C6 -130°; C9-C10-O11-H34 -74°; C13-C14-N15-O16 -175°; C14-N15-O16-H40 -124°; C13-C14-N17-C18 -63°; hydrogen bond O11-H···O3 2.04 Å; hydrogen bond N15-H···O4 2.02 Å, 0.04
- 3: C1-S2-C5-C6 -146°; C9-C10-O11-H34 -47°; C13-C14-N15-O16 65°; C14-N15-O16-H40 -118°; C13-C14-N17-C18 166°; S2 on C5 axial; C7 on C6 equatorial; C9 on C10 equatorial; O11 on C10 axial; N15 on C14 equatorial; N17 on C14 axial; N17 on C18 equatorial, 0.47
- 4: C1-S2-C5-C6 -128°; C9-C10-O11-H34 -58°; C13-C14-N15-O16 -165°; C14-N15-O16-H40 -103°; C13-C14-N17-C18 -71°; S2 on C5 axial; C7 on C6 equatorial; C9 on C10 equatorial; O11 on C10 axial; N15 on C14 equatorial; N17 on C14 axial; N17 on C18 equatorial; hydrogen bond O11-H···O4 2.16 Å; hydrogen bond N15-H···O3 2.08 Å, 0.98
- 5: C1-S2-C5-C6 -33°; C9-C10-O11-H34 -28°; C13-C14-N15-O16 180°; C14-N15-O16-H40 81°; C13-C14-N17-C18 -47°; hydrogen bond O11-H···N8 2.19 Å; hydrogen bond N15-H···O3 2.29 Å; hydrogen bond O16-H···O4 1.89 Å, 3.49

CS(=O)(=O)[C@@H]1[C@@H]2CNC[C@@]2(O)CC[C@]1(NO)NC1CCCCC1

- 1: C1-S2-C5-C6 -76°; C9-C10-O11-H34 -175°; C13-C14-N15-O16 68°; C14-N15-O16-H40 -125°; C13-C14-N17-C18 45°; hydrogen bond O11-H···N17 1.93 Å; hydrogen bond N15-H···O3 2.15 Å; hydrogen bond N17-H···O3 2.25 Å, 0.00
- 2: C1-S2-C5-C6 176°; C9-C10-O11-H34 -52°; C13-C14-N15-O16 73°; C14-N15-O16-H40 -124°; C13-C14-N17-C18 38°; hydrogen bond N17-H···O11 2.08 Å, 1.55
- 3: C1-S2-C5-C6 94°; C9-C10-O11-H34 -45°; C13-C14-N15-O16 54°; C14-N15-O16-H40 -125°; C13-C14-N17-C18 64°; S2 on C5 axial; C7 on C6 equatorial; C9 on C10 equatorial; O11 on C10 axial; N15 on C14 axial; N17 on C14 equatorial; N17 on C18 axial; hydrogen bond O11-H···N8 2.20 Å; hydrogen bond N17-H···O3 2.26 Å, 2.81
- 4: C1-S2-C5-C6 -73°; C9-C10-O11-H34 -51°; C13-C14-N15-O16 67°; C14-N15-O16-H40 -125°; C13-C14-N17-C18 61°; hydrogen bond N15-H···O4 2.13 Å; hydrogen bond N17-H···O11 1.98 Å, 3.79
- 5: C1-S2-C5-C6 -69°; C9-C10-O11-H34 -174°; C13-C14-N15-O16 -146°; C14-N15-O16-H40 -82°; C13-C14-N17-C18 43°; hydrogen bond O11-H···N17 1.89 Å; hydrogen bond O16-H···O3 1.89 Å, 3.88

CS(=O)(=O)[C@@H]1C[C@@H](B(O)O)N[C@@H](C(=O)Oc2nnon2)C1

- 1: C1-S2-C5-C6 -166°; C6-C7-B8-O9 -31°; C7-B8-O9-H29 -177°; C7-B8-O10-H30 0°; N11-C12-C13-O14 -147°; S2 on C5 axial; B8 on C7 equatorial; C13 on C12 equatorial; hydrogen bond O10-H···N11 2.28 Å, 0.00
- 2: C1-S2-C5-C6 -69°; C6-C7-B8-O9 64°; C7-B8-O9-H29 178°; C7-B8-O10-H30 -4°; N11-C12-C13-O14 27°; S2 on C5 axial; B8 on C7 equatorial; C13 on C12 equatorial, 1.95
- 3: C1-S2-C5-C6 -72°; C6-C7-B8-O9 70°; C7-B8-O9-H29 178°; C7-B8-O10-H30 -5°; N11-C12-C13-O14 26°; S2 on C5 axial; B8 on C7 equatorial; C13 on C12 equatorial, 2.13
- 4: C1-S2-C5-C6 -163°; C6-C7-B8-O9 -85°; C7-B8-O9-H29 176°; C7-B8-O10-H30 -179°; N11-C12-C13-O14 24°; S2 on C5 axial; B8 on C7 equatorial; C13 on C12 equatorial, 4.26
- 5: C1-S2-C5-C6 -164°; C6-C7-B8-O9 91°; C7-B8-O9-H29 -180°; C7-B8-O10-H30 176°; N11-C12-C13-O14 22°; S2 on C5 axial; B8 on C7 equatorial; C13 on C12 equatorial, 4.36

CS(=O)(=O)[C@@H]1C[C@H](B(O)O)N[C@@H](C(=O)Oc2nnon2)C1

- 1: C1-S2-C5-C6 -168°; C6-C7-B8-O9 25°; C7-B8-O9-H29 -4°; C7-B8-O10-H30 -179°; N11-C12-C13-O14 -6°; S2 on C5 equatorial; B8 on C7 equatorial; C13 on C12 axial, 0.00
- 2: C1-S2-C5-C6 65°; C6-C7-B8-O9 -145°; C7-B8-O9-H29 -177°; C7-B8-O10-H30 -2°; N11-C12-C13-O14 -14°; S2 on C5 equatorial; B8 on C7 equatorial; C13 on C12 axial, 0.82
- 3: C1-S2-C5-C6 -171°; C6-C7-B8-O9 32°; C7-B8-O9-H29 177°; C7-B8-O10-H30 -179°; N11-C12-C13-O14 132°; S2 on C5 equatorial; B8 on C7 equatorial; C13 on C12 axial, 1.80
- 4: C1-S2-C5-C6 -56°; C6-C7-B8-O9 -144°; C7-B8-O9-H29 180°; C7-B8-O10-H30 177°; N11-C12-C13-O14 128°; S2 on C5 axial; B8 on C7 axial; C13 on C12 equatorial, 2.73

CS(=O)(=O)[C@H]1C[C@@H](B(O)O)N[C@@H](C(=O)Oc2nnon2)C1

- 1: C1-S2-C5-C6 61°; C6-C7-B8-O9 149°; C7-B8-O9-H29 0°; C7-B8-O10-H30 -178°; N11-C12-C13-O14 23°; S2 on C5 equatorial; B8 on C7 equatorial; C13 on C12 equatorial; hydrogen bond O9-H···N11 2.29 Å, 0.00
- 2: C1-S2-C5-C6 173°; C6-C7-B8-O9 -33°; C7-B8-O9-H29 -178°; C7-B8-O10-H30 0°; N11-C12-C13-O14 25°; S2 on C5 equatorial; B8 on C7 equatorial; C13 on C12 equatorial; hydrogen bond O10-H···N11 2.28 Å, 0.69
- 3: C1-S2-C5-C6 -63°; C6-C7-B8-O9 152°; C7-B8-O9-H29 179°; C7-B8-O10-H30 -176°; N11-C12-C13-O14 -12°; S2 on C5 equatorial; B8 on C7 equatorial; C13 on C12 equatorial, 4.60
- 4: C1-S2-C5-C6 176°; C6-C7-B8-O9 -31°; C7-B8-O9-H29 -177°; C7-B8-O10-H30 179°; N11-C12-C13-O14 137°; S2 on C5 equatorial; B8 on C7 equatorial; C13 on C12 equatorial, 5.12
- 5: C1-S2-C5-C6 -63°; C6-C7-B8-O9 90°; C7-B8-O9-H29 -179°; C7-B8-O10-H30 176°; N11-C12-C13-O14 29°; S2 on C5 equatorial; B8 on C7 equatorial; C13 on C12 equatorial, 5.55